## Isomers, computed (gas phase, 298.15 K)

### C11H15P (±0.9 kJ/mol)

isomer: relative enthalpy (kJ/mol)
Cc1ccc(/C=C/P(C)C)cc1: 0.0
Cc1ccc(/C=C\P(C)C)cc1: 9.8

### C5H7ClOS (±0.8 kJ/mol)

CS[C@H](C=O)/C=C/Cl: 4.3
CS[C@H](C=O)/C=C\Cl: 0.0

### C13H21N3O (±3 kJ/mol)

CC(=O)N[C@@H]1[C@@H](N(C)C)CC[C@]2(C#N)CC[C@H]12: 30.4
CC(C)[C@H]1c2cncnc2C[C@@H]1[C@H](O)N(C)C: 0.0
CCc1oncc1N(C)[C@H]1NCC[C@@H]2CC[C@@H]21: 227.6
CN(C)CN(c1ccccn1)[C@H]1CCCOC1: 76.7
C[C@H]1CC[C@H](/C(C#N)=N/O)[C@H]2CCCC[C@H]2N1: 134.1

### C10H14O3 (±1 kJ/mol)

COC(=O)/C(=C\CC(C)=O)C1CC1: 0.0
COC(=O)/C(=C/CC(C)=O)C1CC1: 4.3

### C8H10F6O2 (±1.1 kJ/mol)

FC(F)(F)O[C@@H]1CC[C@@H](OC(F)(F)F)CC1: 0.0
FC(F)(F)O[C@@H]1CC[C@H](OC(F)(F)F)CC1: 0.0

### C16H25BrN2O3S (±1.4 kJ/mol)

CO[C@H](Br)C[C@H]1CCNCCC[C@H]1S(=O)(=O)Nc1ccccc1: 8.5
CO[C@H](Br)C[C@@H]1CCNCCC[C@H]1S(=O)(=O)Nc1ccccc1: 16.2
CO[C@H](Br)C[C@H]1CCNCCC[C@@H]1S(=O)(=O)Nc1ccccc1: 16.0
CO[C@H](Br)C[C@@H]1CCNCCC[C@@H]1S(=O)(=O)Nc1ccccc1: 0.0

### C8H16BNO3 (±1 kJ/mol)

OB(O)[C@H]1CCCCC[C@]2(O)N[C@H]12: 0.0
OB(O)[C@H]1CCCCC[C@@]2(O)N[C@H]12: 30.9
OB(O)[C@H]1CCCCC[C@]2(O)N[C@@H]12: 12.9
OB(O)[C@H]1CCCCC[C@@]2(O)N[C@@H]12: 26.0

### C13H14N8 (±1.3 kJ/mol)

N#C[C@H]1CC[C@H]([C@H](N)/C=N/c2nnc[nH]2)c2cnncc21: 7.8
N#C[C@H]1CC[C@H]([C@@H](N)/C=N\c2nnc[nH]2)c2cnncc21: 0.0
N#C[C@H]1CC[C@H]([C@H](N)/C=N\c2nnc[nH]2)c2cnncc21: 13.5
N#C[C@H]1CC[C@H]([C@@H](N)/C=N/c2nnc[nH]2)c2cnncc21: 7.1